A relaxed molecule, computed positions (Å). Atoms in the order of the SMILES, hydrogens last

CC(=O)CC[C@H](C#N)C(N)=O:

atom  x (Å)   y (Å)   z (Å)
C1    -2.063  1.670   -1.466
C2    -1.697  0.343   -0.868
O3    -1.756  -0.693  -1.496
C4    -1.238  0.361   0.574
C5    -0.419  -0.860  0.962
C6    0.821   -1.091  0.067
C7    1.573   -2.243  0.562
N8    2.207   -3.108  0.994
C9    1.685   0.167   -0.032
N10   2.847   0.170   0.656
O11   1.284   1.121   -0.673
H12   -1.141  2.238   -1.602
H13   -2.703  2.236   -0.787
H14   -2.555  1.529   -2.423
H15   -0.699  1.287   0.762
H16   -2.140  0.392   1.193
H17   -1.036  -1.754  0.882
H18   -0.098  -0.772  1.999
H19   0.475   -1.306  -0.943
H20   3.439   0.975   0.565
H21   3.214   -0.665  1.073

Bonds of each atom but hydrogen, with their lengths:
C1: C2 1.501, H12 1.091, H13 1.091, H14 1.085
C2: C1 1.501, O3 1.213, C4 1.513
O3: C2 1.213
C4: C2 1.513, C5 1.521, H15 1.088, H16 1.094
C5: C4 1.521, C6 1.547, H17 1.089, H18 1.089
C6: C5 1.547, C7 1.462, C9 1.529, H19 1.089
C7: C6 1.462, N8 1.156
N8: C7 1.156
C9: C6 1.529, N10 1.350, O11 1.217
N10: C9 1.350, H20 1.003, H21 1.003
O11: C9 1.217

C6 [C@H]: H19, C7, C9 anticlockwise seen from C5